Isomers of C9H8N6O5S2, computed (isolated molecules, 298.15 K, ±4 kJ/mol)

| isomer | ΔH relative to the lowest isomer listed (kJ/mol) |
| --- | --- |
| O=C(Oc1nnsc1OC(=O)n1ncnn1)[C@@H]1CO[C@@H](S)C1 | 281 |
| NC(=O)[C@@H](Oc1ncnc(S(N)(=O)=O)n1)C(=O)c1cncs1 | 0 |